**Bond strengths, calculated (isolated molecules, 298.15 K, from a machine-learned potential, ±3 kJ/mol)**

CC(=O)Oc1ccc2cccc(C=O)c2c1

bond: radicals formed | bond dissociation enthalpy (kJ/mol)
- C-H: CC(=O)Oc1[c]cc2cccc(C=O)c2c1 + hydrogen atom, [H] | 477
- C-H: CC(=O)Oc1ccc2c[c]cc(C=O)c2c1 + hydrogen atom, [H] | 475
- C-H: CC(=O)Oc1c[c]c2cccc(C=O)c2c1 + hydrogen atom, [H] | 474
- C-H: CC(=O)Oc1ccc2cc[c]c(C=O)c2c1 + hydrogen atom, [H] | 474
- C-H: CC(=O)Oc1ccc2[c]ccc(C=O)c2c1 + hydrogen atom, [H] | 473
- C-H: CC(=O)Oc1[c]c2c(C=O)cccc2cc1 + hydrogen atom, [H] | 472
- C-O: CC([O])=O + O=Cc1cccc2cc[c]cc12 | 420
- C-C: CC(=O)Oc1ccc2ccc[c]c2c1 + formyl radical, [CH]=O | 413
- C-H: [CH2]C(=O)Oc1ccc2cccc(C=O)c2c1 + hydrogen atom, [H] | 412
- C-C: methyl radical, [CH3] + O=[C]Oc1ccc2cccc(C=O)c2c1 | 391
- C-H: CC(=O)Oc1ccc2cccc([C]=O)c2c1 + hydrogen atom, [H] | 378
- C-O: acetyl radical, C[C]=O + [O]c1ccc2cccc(C=O)c2c1 | 316

CC(=O)Oc1ccc2cccc(CO)c2c1

- C-H: CC(=O)Oc1[c]cc2cccc(CO)c2c1 + hydrogen atom, [H] | 477
- C-H: CC(=O)Oc1c[c]c2cccc(CO)c2c1 + hydrogen atom, [H] | 474
- C-H: CC(=O)Oc1ccc2[c]ccc(CO)c2c1 + hydrogen atom, [H] | 474
- C-H: CC(=O)Oc1[c]c2c(CO)cccc2cc1 + hydrogen atom, [H] | 473
- C-H: CC(=O)Oc1ccc2c[c]cc(CO)c2c1 + hydrogen atom, [H] | 473
- C-H: CC(=O)Oc1ccc2cc[c]c(CO)c2c1 + hydrogen atom, [H] | 472
- O-H: CC(=O)Oc1ccc2cccc(C[O])c2c1 + hydrogen atom, [H] | 442
- C-O: CC([O])=O + OCc1cccc2cc[c]cc12 | 420
- C-C: CC(=O)Oc1ccc2ccc[c]c2c1 + [CH2]O | 418
- C-H: [CH2]C(=O)Oc1ccc2cccc(CO)c2c1 + hydrogen atom, [H] | 412
- C-C: methyl radical, [CH3] + O=[C]Oc1ccc2cccc(CO)c2c1 | 390
- C-H: CC(=O)Oc1ccc2cccc([CH]O)c2c1 + hydrogen atom, [H] | 348
- C-O: [CH2]c1cccc2ccc(OC(C)=O)cc12 + hydroxyl radical, [OH] | 338
- C-O: acetyl radical, C[C]=O + [O]c1ccc2cccc(CO)c2c1 | 311

CC(=O)Oc1ccc2cccc(N(C)C)c2c1

- C-H: CC(=O)Oc1[c]cc2cccc(N(C)C)c2c1 + hydrogen atom, [H] | 480
- C-H: CC(=O)Oc1ccc2[c]ccc(N(C)C)c2c1 + hydrogen atom, [H] | 475
- C-H: CC(=O)Oc1c[c]c2cccc(N(C)C)c2c1 + hydrogen atom, [H] | 474
- C-H: CC(=O)Oc1[c]c2c(N(C)C)cccc2cc1 + hydrogen atom, [H] | 472
- C-H: CC(=O)Oc1ccc2cc[c]c(N(C)C)c2c1 + hydrogen atom, [H] | 470
- C-H: CC(=O)Oc1ccc2c[c]cc(N(C)C)c2c1 + hydrogen atom, [H] | 470
- C-O: CC([O])=O + CN(C)c1cccc2cc[c]cc12 | 421
- C-H: [CH2]C(=O)Oc1ccc2cccc(N(C)C)c2c1 + hydrogen atom, [H] | 412
- C-N: CC(=O)Oc1ccc2ccc[c]c2c1 + C[N]C | 396
- C-C: methyl radical, [CH3] + CN(C)c1cccc2ccc(O[C]=O)cc12 | 390
- C-H: [CH2]N(C)c1cccc2ccc(OC(C)=O)cc12 + hydrogen atom, [H] | 384
- C-O: acetyl radical, C[C]=O + CN(C)c1cccc2ccc([O])cc12 | 306
- C-N: C[N]c1cccc2ccc(OC(C)=O)cc12 + methyl radical, [CH3] | 277

CC(=O)Oc1ccc2cccc(N)c2c1

- C-H: CC(=O)Oc1[c]cc2cccc(N)c2c1 + hydrogen atom, [H] | 479
- C-H: CC(=O)Oc1ccc2[c]ccc(N)c2c1 + hydrogen atom, [H] | 477
- C-H: CC(=O)Oc1ccc2cc[c]c(N)c2c1 + hydrogen atom, [H] | 474
- C-H: CC(=O)Oc1c[c]c2cccc(N)c2c1 + hydrogen atom, [H] | 474
- C-H: CC(=O)Oc1ccc2c[c]cc(N)c2c1 + hydrogen atom, [H] | 471
- C-H: CC(=O)Oc1[c]c2c(N)cccc2cc1 + hydrogen atom, [H] | 466
- C-N: CC(=O)Oc1ccc2ccc[c]c2c1 + amino radical, [NH2] | 436
- C-O: CC([O])=O + Nc1cccc2cc[c]cc12 | 420
- C-H: [CH2]C(=O)Oc1ccc2cccc(N)c2c1 + hydrogen atom, [H] | 412
- C-C: methyl radical, [CH3] + Nc1cccc2ccc(O[C]=O)cc12 | 393
- N-H: CC(=O)Oc1ccc2cccc([NH])c2c1 + hydrogen atom, [H] | 363
- C-O: acetyl radical, C[C]=O + Nc1cccc2ccc([O])cc12 | 300

CC(=O)Oc1ccc2cccc(OC(C)=O)c2c1

- C-H: CC(=O)Oc1ccc2cc[c]c(OC(C)=O)c2c1 + hydrogen atom, [H] | 481
- C-H: CC(=O)Oc1[c]cc2cccc(OC(C)=O)c2c1 + hydrogen atom, [H] | 478
- C-H: CC(=O)Oc1ccc2[c]ccc(OC(C)=O)c2c1 + hydrogen atom, [H] | 476
- C-H: CC(=O)Oc1c[c]c2cccc(OC(C)=O)c2c1 + hydrogen atom, [H] | 475
- C-H: CC(=O)Oc1ccc2c[c]cc(OC(C)=O)c2c1 + hydrogen atom, [H] | 474
- C-H: CC(=O)Oc1[c]c2c(OC(C)=O)cccc2cc1 + hydrogen atom, [H] | 471
- C-O: CC([O])=O + CC(=O)Oc1cccc2cc[c]cc12 | 420
- C-O: CC(=O)Oc1ccc2ccc[c]c2c1 + CC([O])=O | 419
- C-H: [CH2]C(=O)Oc1cccc2ccc(OC(C)=O)cc12 + hydrogen atom, [H] | 413
- C-H: [CH2]C(=O)Oc1ccc2cccc(OC(C)=O)c2c1 + hydrogen atom, [H] | 412
- C-C: methyl radical, [CH3] + CC(=O)Oc1cccc2ccc(O[C]=O)cc12 | 394
- C-C: CC(=O)Oc1ccc2cccc(O[C]=O)c2c1 + methyl radical, [CH3] | 390
- C-O: acetyl radical, C[C]=O + CC(=O)Oc1cccc2ccc([O])cc12 | 309
- C-O: CC(=O)Oc1ccc2cccc([O])c2c1 + acetyl radical, C[C]=O | 292

CC(=O)Oc1ccc2ccccc2c1

- C-H: CC(=O)Oc1[c]cc2ccccc2c1 + hydrogen atom, [H] | 478
- C-H: CC(=O)Oc1[c]c2ccccc2cc1 + hydrogen atom, [H] | 476
- C-H: CC(=O)Oc1c[c]c2ccccc2c1 + hydrogen atom, [H] | 474
- C-H: CC(=O)Oc1ccc2ccc[c]c2c1 + hydrogen atom, [H] | 474
- C-H: CC(=O)Oc1ccc2[c]cccc2c1 + hydrogen atom, [H] | 473
- C-H: CC(=O)Oc1ccc2c[c]ccc2c1 + hydrogen atom, [H] | 472
- C-H: CC(=O)Oc1ccc2cc[c]cc2c1 + hydrogen atom, [H] | 472
- C-O: CC([O])=O + [c]1ccc2ccccc2c1 | 419
- C-H: [CH2]C(=O)Oc1ccc2ccccc2c1 + hydrogen atom, [H] | 412
- C-C: methyl radical, [CH3] + O=[C]Oc1ccc2ccccc2c1 | 393
- C-O: acetyl radical, C[C]=O + [O]c1ccc2ccccc2c1 | 309

CC(=O)Oc1cccc2ccc(C#N)cc12

- C-C: CC(=O)Oc1cccc2cc[c]cc12 + [C]#N | 560
- C-H: CC(=O)Oc1cccc2ccc(C#N)[c]c12 + hydrogen atom, [H] | 481
- C-H: CC(=O)Oc1cccc2c[c]c(C#N)cc12 + hydrogen atom, [H] | 480
- C-H: CC(=O)Oc1cc[c]c2ccc(C#N)cc12 + hydrogen atom, [H] | 477
- C-H: CC(=O)Oc1cccc2[c]cc(C#N)cc12 + hydrogen atom, [H] | 476
- C-H: CC(=O)Oc1[c]ccc2ccc(C#N)cc12 + hydrogen atom, [H] | 475
- C-H: CC(=O)Oc1c[c]cc2ccc(C#N)cc12 + hydrogen atom, [H] | 474
- C-O: CC([O])=O + N#Cc1ccc2ccc[c]c2c1 | 420
- C-H: [CH2]C(=O)Oc1cccc2ccc(C#N)cc12 + hydrogen atom, [H] | 412
- C-C: methyl radical, [CH3] + N#Cc1ccc2cccc(O[C]=O)c2c1 | 393
- C-O: acetyl radical, C[C]=O + N#Cc1ccc2cccc([O])c2c1 | 296

CC(=O)Oc1cccc2ccc(C(F)(F)F)cc12

- C-F: CC(=O)Oc1cccc2ccc([C](F)F)cc12 + fluorine atom, [F] | 495
- C-H: CC(=O)Oc1[c]ccc2ccc(C(F)(F)F)cc12 + hydrogen atom, [H] | 481
- C-H: CC(=O)Oc1cccc2ccc(C(F)(F)F)[c]c12 + hydrogen atom, [H] | 480
- C-H: CC(=O)Oc1cccc2c[c]c(C(F)(F)F)cc12 + hydrogen atom, [H] | 479
- C-H: CC(=O)Oc1cc[c]c2ccc(C(F)(F)F)cc12 + hydrogen atom, [H] | 477
- C-H: CC(=O)Oc1cccc2[c]cc(C(F)(F)F)cc12 + hydrogen atom, [H] | 476
- C-H: CC(=O)Oc1c[c]cc2ccc(C(F)(F)F)cc12 + hydrogen atom, [H] | 474
- C-C: CC(=O)Oc1cccc2cc[c]cc12 + F[C](F)F | 465
- C-O: CC([O])=O + FC(F)(F)c1ccc2ccc[c]c2c1 | 420
- C-H: [CH2]C(=O)Oc1cccc2ccc(C(F)(F)F)cc12 + hydrogen atom, [H] | 413
- C-C: methyl radical, [CH3] + O=[C]Oc1cccc2ccc(C(F)(F)F)cc12 | 396
- C-O: acetyl radical, C[C]=O + [O]c1cccc2ccc(C(F)(F)F)cc12 | 297